Conformers, computed (gas phase, atoms numbered as in the SMILES, hydrogens last, from a machine-learned potential, ±0.4 kJ/mol)

**COc1cc(S(N)(=O)=O)ccc1F**

conformer: shape | relative energy (kJ/mol)
1: C1-O2-C3-C4 1°; C4-C5-S6-N7 90°; C5-S6-N7-H18 -66° | 0.0
2: C1-O2-C3-C4 -2°; C4-C5-S6-N7 -92°; C5-S6-N7-H18 119° | 0.1
3: C1-O2-C3-C4 135°; C4-C5-S6-N7 85°; C5-S6-N7-H18 112° | 9.9

**C[C@H]1C[C@H]2CCNCN[C@H]2C1**

conformer: shape; relative energy (kJ/mol)
1: differs in other angles; 0.0
2: differs in other angles; 11.7
3: differs in other angles; 13.5
4: differs in other angles; 23.5